## Calculated reaction thermochemistry (isolated molecules, 298.15 K, ±0.03 eV)

| reaction | heat of reaction (eV) | ΔG (eV) |
| --- | --- | --- |
| COC(=O)C=CC(C)=O + C → C=CC(C)=O + COC(C)=O | 0.146 | 0.034 |
| COC(=O)C=CC(C)=O + Cl → COC(=O)CC(Cl)C(C)=O | -0.595 | -0.130 |
| COC(=O)C=CC(C)=O + Cl → COC(=O)C(Cl)CC(C)=O | -0.538 | -0.075 |
| COC(=O)C=CC(C)=O + CO → COC(=O)C=CC(C)(O)OC | -0.381 | 0.191 |
| COCC(=O)C=CCN + ClCl → NCC=CC(=O)COCCl + Cl | -1.355 | -1.303 |
| COCC(=O)C=CCN + ClCl → COC(Cl)C(=O)C=CCN + Cl | -1.396 | -1.356 |
| COCC(=O)C=CCN + O → COCC(O)(O)C=CCN | -0.190 | 0.378 |
| COCC(=O)C=CCN + Cl → COCC(=O)C(Cl)CCN | -0.526 | -0.046 |
| COCC=CC(C)=O + ClCl → COCC=CC(=O)CCl + Cl | -1.076 | -1.051 |
| COCC=CC(C)=O + CN → CN=C(C)C=CCOC + O | -0.016 | 0.030 |
| COCC=CC(C)=O + O → COCC=CC(C)(O)O | -0.098 | 0.423 |
| COCC=CC(C)=O + C#N → COCC=CC(C)(O)C#N | -0.386 | 0.117 |